**Conformers, calculated (isolated molecules, atoms numbered as in the SMILES, hydrogens last, machine-learned potential, ±0.1 kcal/mol)**

**SC1(/N=C/c2cc3c(cn2)[C@H]2CCCC[C@H]2NC3)CCCC1**

conformer: shape | ΔE (kcal/mol)
- 1: H23-S1-C2-N3 -73°; S1-C2-N3-C4 0°; N3-C4-C5-C6 1°; C8 on C11 equatorial; N17 on C16 axial | 0.00
- 2: H23-S1-C2-N3 73°; S1-C2-N3-C4 -3°; N3-C4-C5-C6 -1°; C8 on C11 axial; N17 on C16 equatorial | 2.15
- 3: H23-S1-C2-N3 56°; S1-C2-N3-C4 173°; N3-C4-C5-C6 5°; C8 on C11 equatorial; N17 on C16 axial | 4.53
- 4: H23-S1-C2-N3 -173°; S1-C2-N3-C4 -94°; N3-C4-C5-C6 0°; C8 on C11 axial; N17 on C16 equatorial | 5.63

**SC1(/N=C/c2cc3c(cn2)[C@H]2CCCC[C@@H]2NC3)CCCC1**

- 1: H23-S1-C2-N3 -56°; S1-C2-N3-C4 -101°; N3-C4-C5-C6 1°; C8 on C11 equatorial; N17 on C16 equatorial | 0.00
- 2: H23-S1-C2-N3 69°; S1-C2-N3-C4 1°; N3-C4-C5-C6 0°; C8 on C11 equatorial; N17 on C16 equatorial | 1.26
- 3: H23-S1-C2-N3 -68°; S1-C2-N3-C4 2°; N3-C4-C5-C6 3°; C8 on C11 equatorial; N17 on C16 equatorial | 1.29
- 4: H23-S1-C2-N3 -47°; S1-C2-N3-C4 -127°; N3-C4-C5-C6 -2°; C8 on C11 equatorial; N17 on C16 equatorial | 1.76
- 5: H23-S1-C2-N3 -57°; S1-C2-N3-C4 -95°; N3-C4-C5-C6 4°; C8 on C11 equatorial; N17 on C16 equatorial | 2.89

**CN(C)CNC(=O)CN(C)C**

- 1: C1-N2-C4-N5 63°; N2-C4-N5-C6 -99°; C4-N5-C6-O7 -1°; N5-C6-C8-N9 -27°; C6-C8-N9-C10 162° | 0.00
- 2: C1-N2-C4-N5 62°; N2-C4-N5-C6 97°; C4-N5-C6-O7 1°; N5-C6-C8-N9 -24°; C6-C8-N9-C10 160° | 0.22
- 3: C1-N2-C4-N5 -72°; N2-C4-N5-C6 105°; C4-N5-C6-O7 3°; N5-C6-C8-N9 26°; C6-C8-N9-C10 76° | 0.75
- 4: C1-N2-C4-N5 -69°; N2-C4-N5-C6 108°; C4-N5-C6-O7 3°; N5-C6-C8-N9 -22°; C6-C8-N9-C10 160° | 1.02

**Nc1ccc([C@@H]2CC[C@H](S)CC2)cc1**

- 1: H15-N1-C2-C3 -155°; C4-C5-C6-C7 -115°; C8-C9-S10-H25 62°; C5 on C6 equatorial; S10 on C9 axial | 0.00
- 2: H15-N1-C2-C3 156°; C4-C5-C6-C7 -120°; C8-C9-S10-H25 -63°; C5 on C6 equatorial; S10 on C9 axial | 0.11
- 3: H15-N1-C2-C3 156°; C4-C5-C6-C7 175°; C8-C9-S10-H25 -63°; C5 on C6 axial; S10 on C9 equatorial | 1.30
- 4: H15-N1-C2-C3 -155°; C4-C5-C6-C7 -5°; C8-C9-S10-H25 -178°; C5 on C6 axial; S10 on C9 equatorial | 1.73
- 5: H15-N1-C2-C3 156°; C4-C5-C6-C7 67°; C8-C9-S10-H25 -63°; C5 on C6 axial; S10 on C9 equatorial | 2.87

**C=C(C)[C@H]1COC(=O)C1**

conformer: shape; ΔE (kcal/mol)
- 1: C1-C2-C4-C5 123°; 0.00
- 2: C1-C2-C4-C5 -124°; 0.19
- 3: C1-C2-C4-C5 -97°; 0.56
- 4: C1-C2-C4-C5 -18°; 0.62

**N=C(CO)CC=O**

conformer: shape | ΔE (kcal/mol)
- 1: N1-C2-C3-O4 -1°; C2-C3-O4-H11 1°; N1-C2-C5-C6 -2°; C2-C5-C6-O7 1°; hydrogen bond N1-H···O7 2.07 Å; hydrogen bond O4-H···N1 1.98 Å | 0.00
- 2: N1-C2-C3-O4 157°; C2-C3-O4-H11 -55°; N1-C2-C5-C6 -102°; C2-C5-C6-O7 -19°; hydrogen bond O4-H···O7 2.03 Å | 0.62
- 3: N1-C2-C3-O4 -7°; C2-C3-O4-H11 -80°; N1-C2-C5-C6 107°; C2-C5-C6-O7 5°; hydrogen bond N1-H···O4 2.25 Å | 0.67
- 4: N1-C2-C3-O4 -4°; C2-C3-O4-H11 -83°; N1-C2-C5-C6 91°; C2-C5-C6-O7 99°; hydrogen bond N1-H···O4 2.26 Å | 1.08
- 5: N1-C2-C3-O4 -7°; C2-C3-O4-H11 153°; N1-C2-C5-C6 -115°; C2-C5-C6-O7 -6°; hydrogen bond N1-H···O4 2.15 Å | 1.25